Computed deprotonation enthalpies (gas phase, 298.15 K, ±0.02 eV)

CN(C(N)=O)c1cnc(Cc2cncc3ccccc23)nn1:

{"ion_formed": "CN(C([NH-])=O)c1cnc(Cc2cncc3ccccc23)nn1", "atom": "N", "deprotonation_enthalpy_ev": 14.887}

C=CCNS(=O)(=O)c1cccc(C)c1:

{"ion_formed": "C=CC[N-]S(=O)(=O)c1cccc(C)c1", "atom": "N", "deprotonation_enthalpy_ev": 14.840}

Cc1ccccc1CCO:

{"ion_formed": "Cc1ccccc1CC[O-]", "atom": "O", "deprotonation_enthalpy_ev": 16.068}

NCC(O)=CC(=O)CCCl:

{"ion_formed": "NCC([O-])=CC(=O)CCCl", "atom": "O", "deprotonation_enthalpy_ev": 14.482}
{"ion_formed": "NCC(O)=CC(=O)[CH-]CCl", "atom": "C", "deprotonation_enthalpy_ev": 14.847}

CC(=O)c1cccnc1C(=O)OO:

{"ion_formed": "[CH2-]C(=O)c1cccnc1C(=O)OO", "atom": "C", "deprotonation_enthalpy_ev": 14.625}
{"ion_formed": "CC(=O)c1cccnc1C(=O)O[O-]", "atom": "O", "deprotonation_enthalpy_ev": 14.802}

C#CCC=CC=NC(=O)O:

{"ion_formed": "C#CCC=CC=NC(=O)[O-]", "atom": "O", "deprotonation_enthalpy_ev": 14.687}
{"ion_formed": "[C-]#CCC=CC=NC(=O)O", "atom": "C", "deprotonation_enthalpy_ev": 15.970}